**Enthalpies of homolysis (calculated, gas phase, 298.15 K, ±0.5 kcal/mol)**

NC(=O)CNc1cccc(C(=O)O)c1

bond	radicals formed	enthalpy of homolysis (kcal/mol)
C-N	[CH2]C(N)=O + [NH]c1cccc(C(=O)O)c1	72.5
C-C	N[C]=O + [CH2]Nc1cccc(C(=O)O)c1	79.9
C-H	NC(=O)[CH]Nc1cccc(C(=O)O)c1 + [H]	81.2
N-H	NC(=O)C[N]c1cccc(C(=O)O)c1 + [H]	88.5
C-N	[NH]CC(N)=O + O=C(O)c1c[c]ccc1	100.6
C-N	[NH2] + O=[C]CNc1cccc(C(=O)O)c1	101.6
C-C	NC(=O)CNc1c[c]ccc1 + O=[C]O	107.0
O-H	NC(=O)CNc1cccc(C([O])=O)c1 + [H]	109.6
C-O	NC(=O)CNc1cccc([C]=O)c1 + [OH]	109.7
C-H	NC(=O)CNc1c[c]cc(C(=O)O)c1 + [H]	113.0
C-H	NC(=O)CNc1[c]ccc(C(=O)O)c1 + [H]	113.4
N-H	[NH]C(=O)CNc1cccc(C(=O)O)c1 + [H]	114.3
C-H	NC(=O)CNc1[c]c(C(=O)O)ccc1 + [H]	114.5
C-H	NC(=O)CNc1cc[c]c(C(=O)O)c1 + [H]	114.9

O=C1OC(CO)CC1CO

bond	radicals formed	enthalpy of homolysis (kcal/mol)
C-C	O=C1[CH]CC(CO)O1 + [CH2]O	83.1
C-C	O=C1O[CH]CC1CO + [CH2]O	87.5
C-H	O=C1OC(CO)C[C]1CO + [H]	92.7
C-H	O=C1OC(CO)CC1[CH]O + [H]	94.5
C-O	[CH2]C1CC(CO)C(=O)O1 + [OH]	95.8
C-H	O=C1OC([CH]O)CC1CO + [H]	95.9
C-O	[CH2]C1CC(CO)OC1=O + [OH]	96.3
C-H	O=C1O[C](CO)CC1CO + [H]	98.1
C-H	O=C1OC(CO)[CH]C1CO + [H]	99.6
O-H	[O]CC1CC(CO)C(=O)O1 + [H]	107.0
O-H	[O]CC1CC(CO)OC1=O + [H]	107.2